# Calculated vibrations of O=CCCCB(O)O, C4H9BO3 (isolated molecules, harmonic)

Frequencies (harmonic, cm-1): 68, 123, 145, 168, 172, 272, 351, 406, 454, 528, 595, 674, 743, 792, 803, 840, 909, 954, 1003, 1042, 1066, 1082, 1134, 1167, 1208, 1271, 1298, 1346, 1370, 1415, 1426, 1440, 1480, 1494, 1506, 1760, 2952, 3034, 3039, 3057, 3085, 3097, 3120, 3695, 3847
Zero-point energy: 3.808 eV
Entropy at 298.15 K (vibrations below 60 cm^-1 counted as 60): 381.4 J/(mol K)
Rotational constants (GHz): 3.189, 1.441, 1.140